Binding of pairs of molecules (computed, gas phase, best geometry found, against the relaxed molecules far apart, ±0.004 eV)

| pair | energy gained on contact (eV) | closest contact |
| --- | --- | --- |
| COC(=O)CO with chloromethane, CCl | 0.186 | O···H 2.42 Å |